Computed isomers (isolated molecules, 298.15 K, from a machine-learned potential, ±0.011 eV)

C4H6F3NO2

{"isomer": "N/C=C/OCOC(F)(F)F", "delta_h_relative_to_the_lowest_isomer_listed_ev": 0.145}
{"isomer": "N/C=C\\OCOC(F)(F)F", "delta_h_relative_to_the_lowest_isomer_listed_ev": 0.000}

C18H27NOS

{"isomer": "ON[C@H]1CCC[C@H]2CCCC[C@H]2[C@H]1SCc1ccccc1", "delta_h_relative_to_the_lowest_isomer_listed_ev": 0.200}
{"isomer": "ON[C@H]1CCC[C@@H]2CCCC[C@@H]2[C@H]1SCc1ccccc1", "delta_h_relative_to_the_lowest_isomer_listed_ev": 0.090}
{"isomer": "ON[C@H]1CCC[C@@H]2CCCC[C@H]2[C@@H]1SCc1ccccc1", "delta_h_relative_to_the_lowest_isomer_listed_ev": 0.050}
{"isomer": "ON[C@H]1CCC[C@H]2CCCC[C@@H]2[C@@H]1SCc1ccccc1", "delta_h_relative_to_the_lowest_isomer_listed_ev": 0.000}